# Reaction energies, calculated (gas phase, 298.15 K, from a machine-learned potential, ±0.6 kcal/mol)

reaction	reaction enthalpy (kcal/mol)
O=C(O)OCC(F)(F)F + O = O=COCC(F)(F)F + OO	80.8
O=COC(Cl)C(F)(F)F + Cl = O=COCC(F)(F)F + ClCl	25.0
O=C(O)OCC(F)F + O = O=COCC(F)F + OO	81.1
CCOC=O + FCF = O=COCC(F)F + C	-5.0